Enthalpies of homolysis (computed, gas phase, 298.15 K, some bonds left out, from a machine-learned potential, ±2 kJ/mol)

Cc1cccnc1S(C)(=O)=O

bond: radicals formed | enthalpy of homolysis (kJ/mol)
C-C: methyl radical, [CH3] + CS(=O)(=O)c1[c]cccn1 | 447.6
C-S: Cc1[c]nccc1 + C[S](=O)=O | 319.7
C-S: Cc1cccnc1[S](=O)=O + methyl radical, [CH3] | 309.0
C-H: [CH2]c1cccnc1S(C)(=O)=O + hydrogen atom, [H] | 382.3
C-H: Cc1[c]ccnc1S(C)(=O)=O + hydrogen atom, [H] | 470.9
C-H: Cc1c[c]cnc1S(C)(=O)=O + hydrogen atom, [H] | 475.6
C-H: Cc1cc[c]nc1S(C)(=O)=O + hydrogen atom, [H] | 456.3
C-H: [CH2]S(=O)(=O)c1ncccc1C + hydrogen atom, [H] | 440.1

CC(=O)Oc1ccc(C2CC2)s1

C-C: methyl radical, [CH3] + O=[C]Oc1ccc(C2CC2)s1 | 389.8
C-O: acetyl radical, C[C]=O + [O]c1ccc(C2CC2)s1 | 240.5
C-O: CC([O])=O + [c]1ccc(C2CC2)s1 | 415.8
C-C: CC(=O)Oc1cc[c]s1 + [CH]1CC1 | 489.8
C-H: [CH2]C(=O)Oc1ccc(C2CC2)s1 + hydrogen atom, [H] | 410.3
C-H: CC(=O)Oc1[c]cc(C2CC2)s1 + hydrogen atom, [H] | 485.4
C-H: CC(=O)Oc1c[c]c(C2CC2)s1 + hydrogen atom, [H] | 481.5
C-H: CC(=O)Oc1ccc([C]2CC2)s1 + hydrogen atom, [H] | 395.0
C-H: CC(=O)Oc1ccc(C2[CH]C2)s1 + hydrogen atom, [H] | 454.8

CCC(=O)OO

C-C: methyl radical, [CH3] + [CH2]C(=O)OO | 363.1
C-O: CC[C]=O + [O]O | 345.2
O-O: CCC([O])=O + hydroxyl radical, [OH] | 192.1
C-H: [CH2]CC(=O)OO + hydrogen atom, [H] | 427.7
C-H: C[CH]C(=O)OO + hydrogen atom, [H] | 391.2
O-H: CCC(=O)O[O] + hydrogen atom, [H] | 402.8